Computed vibrations (isolated molecules, harmonic)

CN[C@@]12SCC[C@@H]1[C@H](NCc1csc3c1CCS3)NCS2, C14H21N3S4:

Frequencies (harmonic, cm-1): 19, 29, 48, 77, 100, 102, 123, 135, 152, 169, 190, 217, 224, 236, 246, 254, 274, 281, 307, 324, 350, 369, 393, 417, 453, 462, 486, 494, 507, 528, 548, 574, 586, 623, 644, 666, 678, 687, 704, 710, 732, 798, 807, 824, 836, 859, 871, 881, 902, 909, 970, 981, 987, 1008, 1010, 1015, 1054, 1077, 1084, 1096, 1118, 1135, 1149, 1154, 1155, 1174, 1182, 1189, 1196, 1205, 1216, 1223, 1257, 1285, 1292, 1300, 1311, 1317, 1322, 1335, 1369, 1374, 1385, 1409, 1446, 1448, 1465, 1469, 1476, 1478, 1479, 1488, 1491, 1493, 1499, 1505, 1507, 1524, 1565, 2950, 3001, 3022, 3023, 3044, 3049, 3056, 3063, 3065, 3078, 3081, 3084, 3109, 3120, 3122, 3124, 3139, 3229, 3513, 3528, 3576
Zero-point energy: 216.5 kcal/mol
Entropy at 298.15 K (vibrations below 60 cm^-1 counted as 60): 613.6 J/(mol K)
Rotational constants (GHz): 0.382, 0.165, 0.146

CN[C@@]12SCC[C@H]1[C@H](NCc1csc3c1CCS3)NCS2, C14H21N3S4:

Frequencies (harmonic, cm-1): 16, 20, 30, 36, 85, 94, 104, 134, 137, 145, 159, 188, 198, 209, 237, 246, 260, 282, 297, 311, 332, 363, 391, 400, 454, 476, 489, 496, 517, 546, 565, 575, 602, 636, 667, 676, 687, 692, 718, 726, 748, 780, 813, 823, 827, 869, 879, 892, 913, 941, 971, 980, 996, 1009, 1016, 1051, 1075, 1086, 1092, 1112, 1130, 1134, 1153, 1158, 1159, 1169, 1180, 1184, 1195, 1198, 1201, 1231, 1246, 1269, 1282, 1292, 1297, 1309, 1317, 1330, 1357, 1361, 1377, 1409, 1450, 1456, 1472, 1476, 1480, 1481, 1484, 1487, 1493, 1497, 1499, 1503, 1515, 1533, 1579, 2918, 2943, 3013, 3019, 3050, 3054, 3058, 3066, 3074, 3080, 3087, 3101, 3107, 3125, 3136, 3139, 3139, 3253, 3501, 3528, 3540
Zero-point energy: 216.4 kcal/mol
Entropy at 298.15 K (vibrations below 60 cm^-1 counted as 60): 629.8 J/(mol K)
Rotational constants (GHz): 0.566, 0.083, 0.080